# Calculated geometry (isolated molecules, Å, at the energy minimum)

40
C13H16BNO9
H -1.336 -4.445 -1.571
O 1.817 2.267 -2.735
H -0.841 -3.181 -2.700
H -1.339 2.196 2.057
H 3.280 5.228 -1.215
C -0.016 2.472 0.390
C -0.398 -3.306 0.732
H -2.463 -1.188 5.395
C -1.056 1.850 1.073
H 2.953 4.308 -2.731
O 4.276 2.414 -0.813
O 2.005 3.688 -0.999
H 0.122 -1.879 -0.766
C -1.721 0.776 0.499
H -0.014 0.581 -2.423
H 0.384 -4.106 -1.835
H -1.193 -4.014 0.952
C -1.359 0.304 -0.766
C -0.323 0.927 -1.445
O -1.215 -2.434 2.790
C 3.082 4.258 -1.655
H -2.521 0.283 1.036
O -1.924 -2.039 -0.523
B -1.422 -1.485 3.805
C -0.331 -2.248 1.797
C 1.442 2.622 -1.650
H 0.559 -3.831 0.720
C -2.070 -0.891 -1.344
O 0.444 -1.319 1.748
C -0.639 -2.651 -0.617
N 4.342 3.447 -1.445
H 0.512 3.303 0.832
C -0.605 -3.658 -1.750
H -1.712 -1.086 -2.359
H -0.130 -0.247 3.149
O -0.783 -0.297 3.864
O -2.350 -1.857 4.718
O 5.340 3.934 -1.949
H -3.143 -0.707 -1.395
C 0.346 2.010 -0.872

Structure: C[C@H](CC(=O)OB(O)O)OCc1cccc(C(=O)OC[N+](=O)[O-])c1

32
C9H13N7O3
H -1.730 3.058 -0.921
C -1.250 -0.365 -1.013
H -1.046 1.462 3.622
H -0.771 2.715 2.402
N 1.224 -4.961 -2.771
C 0.489 -3.490 -1.454
H -2.189 -0.596 -1.521
H -1.393 -0.566 0.049
N 1.534 1.871 -1.044
H 0.636 -1.158 1.759
H 0.579 2.151 3.405
C -0.337 1.843 2.889
H -2.907 1.804 -1.328
N 0.314 -4.104 -2.669
C 0.479 -0.390 2.516
O -0.349 -2.553 -0.977
O 2.000 -4.909 -1.610
C -0.212 -1.296 -1.555
H 1.435 -0.188 3.009
C -1.996 2.013 -0.769
H -0.678 1.252 -2.291
H -0.229 -0.768 3.253
C 0.401 1.395 -0.485
H 1.729 2.039 -2.015
H -2.194 1.859 0.291
N -0.086 0.805 1.890
N 1.500 -3.954 -0.792
N 2.512 2.038 -0.139
C 0.736 1.277 0.844
N 2.027 1.681 1.014
O 0.632 -1.061 -2.363
C -0.862 1.097 -1.226

Structure: C[C@H](CC(=O)Oc1nnon1)c1[nH]nnc1N(C)C

37
C18H13F2NO3
C 1.146 0.417 -1.714
C -0.625 -0.867 -0.453
F 4.043 3.044 1.684
C 2.057 2.158 0.916
H -1.188 -0.849 0.483
H 2.627 1.300 0.598
H -3.732 -6.190 -1.443
H 1.910 1.189 -1.640
H -1.321 -0.566 -1.239
C -3.459 -4.105 -1.020
C -3.016 -5.395 -1.292
C 2.093 4.354 1.977
H -2.896 -2.083 -0.617
C 0.008 3.415 1.168
C -0.732 -4.644 -1.171
C 0.682 2.255 0.728
C 0.712 4.436 1.779
H -1.308 -6.665 -1.580
H 0.380 0.758 -2.409
H 0.331 -4.829 -1.223
C -1.407 3.515 0.977
H 1.258 -0.250 0.341
C -1.651 -5.663 -1.368
H -4.517 -3.896 -0.958
O 1.041 -2.545 -0.705
O -0.087 1.319 0.168
C -0.146 -2.283 -0.695
F 4.065 5.354 2.778
H 1.608 -0.488 -2.103
C -1.171 -3.345 -0.901
C 2.732 3.198 1.533
H 0.198 5.324 2.117
N -2.552 3.599 0.825
C 2.742 5.502 2.635
O 2.199 6.483 3.020
C -2.539 -3.081 -0.828
C 0.518 0.124 -0.368

Structure: C[C@H](CC(=O)c1ccccc1)Oc1cc(F)c(C(=O)F)cc1C#N

41
C15H17N5O3S
C -2.292 -0.161 5.299
O 1.272 0.204 -3.370
N 2.459 -2.345 -1.267
C 2.548 -1.303 -2.097
N -0.986 0.731 0.675
H -4.266 0.675 5.194
H -2.574 -1.257 -2.368
H -0.277 -0.885 5.121
H 5.858 -1.360 -2.659
H -1.796 1.979 -0.819
C -1.065 0.139 -1.716
N 4.814 -2.670 -1.462
H -1.021 0.607 -2.700
H 0.897 2.215 -2.995
C -0.976 1.270 -0.680
S 0.518 2.267 -0.792
H -2.396 -0.482 6.326
O 0.356 3.404 0.053
N 0.410 2.802 -2.329
C -2.425 -0.541 -1.561
H -3.992 1.438 2.833
C -1.096 -0.390 4.618
C -0.948 0.020 3.303
C 3.754 -0.894 -2.649
C -2.010 0.670 2.672
H -2.490 -1.078 -0.615
C -3.343 0.491 4.665
N -1.958 1.153 1.331
C 3.602 -2.977 -1.002
O 1.643 1.397 -0.628
H 0.364 -1.053 -0.573
H -0.027 -0.141 2.762
C 0.062 -0.888 -1.604
H -0.290 -1.860 -1.965
C 1.279 -0.569 -2.431
C 4.877 -1.620 -2.285
C -3.198 0.916 3.350
H 3.539 -3.828 -0.338
H 3.796 -0.050 -3.318
H 0.611 3.789 -2.388
H -3.235 0.186 -1.593

Structure: C[C@H](CC(=O)c1ccncn1)[C@@H](/N=N/c1ccccc1)S(N)(=O)=O